Calculated tautomers (isolated molecules, 298.15 K, from a machine-learned potential, ±0.02 eV):

{"tautomer_a": "CC(=O)CCC(CN)C(N)=O", "tautomer_b": "C=C(O)CCC(CN)C(N)=O", "delta_h_a_to_b_ev": 0.566, "delta_g_a_to_b_ev": 0.603, "b_at_equilibrium": "<1"}
{"tautomer_a": "CC(=O)CCC(CN)C(N)=O", "tautomer_b": "CC(O)=CCC(CN)C(N)=O", "delta_h_a_to_b_ev": 0.553, "delta_g_a_to_b_ev": 0.547, "b_at_equilibrium": "<1"}
{"tautomer_a": "CC(=O)CCC(CN)C(N)=O", "tautomer_b": "C=C(O)CCC(CN)=C(N)O", "delta_h_a_to_b_ev": 1.488, "delta_g_a_to_b_ev": 1.481, "b_at_equilibrium": "<1"}
{"tautomer_a": "CC(=O)CCC(CN)C(N)=O", "tautomer_b": "CC(=O)CCC(CN)=C(N)O", "delta_h_a_to_b_ev": 0.863, "delta_g_a_to_b_ev": 0.867, "b_at_equilibrium": "<1"}